Reaction thermochemistry, computed (gas phase, 298.15 K, machine-learned potential, ±3 kJ/mol)

| reaction | reaction enthalpy (kJ/mol) |
| --- | --- |
| CS(=O)(=O)C1CCC(O)CC1C(N)=O + O (water) ⇌ CS(=O)(=O)C1CCC(O)CC1C(=O)O + N (ammonia) | 14.3 |
| CS(=O)(=O)C1CCC(O)CC1C(N)=O ⇌ CS(=O)(=O)C1CC=CCC1C(N)=O + O (water) | 44.6 |
| CS(=O)(=O)C1CCC(O)CC1C(N)=O ⇌ CS(=O)(=O)C1CCC=CC1C(N)=O + O (water) | 50.2 |
| CS(=O)(=O)C1CCC(O)CC1C(N)=O ⇌ CS(=O)(=O)C1CCC(=O)CC1C(N)=O + [H][H] (hydrogen) | 68.8 |
| CS(=O)(=O)C1CCC(O)CC1C(N)=O + C (methane) ⇌ CC1CC(O)CCC1S(C)(=O)=O + NC=O (formamide) | 46.6 |
| CS(=O)(=O)C1CCC(O)CC1C(N)=O + ClCl (chlorine) ⇌ NC(=O)C1CC(O)CCC1S(=O)(=O)CCl + Cl (hydrogen chloride) | -99.1 |
| CS(=O)(=O)C1CCC(O)CC1C(N)=O + ClCl (chlorine) ⇌ CS(=O)(=O)C1CCC(O)(Cl)CC1C(N)=O + Cl (hydrogen chloride) | -145.2 |
| CSC1CC(C(C)(C)C)CCC1C(C)=O + ClCl (chlorine) ⇌ CSC1CC(C(C)(C)C)CCC1(Cl)C(C)=O + Cl (hydrogen chloride) | -127.3 |
| CSC1CC(C(C)(C)C)CCC1C(C)=O + CN (methylamine) ⇌ CN=C(C)C1CCC(C(C)(C)C)CC1SC + O (water) | 2.1 |
| CSC1CC(C(C)(C)C)CCC1C(C)=O + C#N (hydrogen cyanide) ⇌ CSC1CC(C(C)(C)C)CCC1C(C)(O)C#N | -48.3 |
| CSC1CC(C(C)(C)C)CCC1C(C)=O + OO (hydrogen peroxide) ⇌ CC(=O)C1CCC(C(C)(C)C)CC1S(C)=O + O (water) | -224.9 |
| CSC1CC(C(C)(C)C)CCC1C(C)=O + ClCl (chlorine) ⇌ CSC1C(C(C)=O)CCC(C(C)(C)C)C1Cl + Cl (hydrogen chloride) | -124.0 |
| CSC1CC(C(C)(C)C)CCC1C(C)=O + CO (methanol) ⇌ COC(C)(O)C1CCC(C(C)(C)C)CC1SC | -32.8 |
| CSC1CC(C(C)(C)C)CCC1C(C)=O + [H][H] (hydrogen) ⇌ CSC1CC(C(C)(C)C)CCC1C(C)O | -57.1 |
| CSC1CC(C(C)(C)C)CCC1C(C)=O + NO (hydroxylamine) ⇌ CSC1CC(C(C)(C)C)CCC1C(C)=NO + O (water) | -42.8 |
| CSC1CC(C(C)(C)C)CCC1S + ClCl (chlorine) ⇌ CSC1CC(C(C)(C)C)CC(Cl)C1S + Cl (hydrogen chloride) | -128.9 |
| CSC1CC(C(C)(C)C)CCC1S + OO (hydrogen peroxide) ⇌ CS(=O)C1CC(C(C)(C)C)CCC1S + O (water) | -213.9 |
| CSC1CC(C(C)(C)C)CCC1S + C (methane) ⇌ CC (ethane) + CSC1CC(C(C)C)CCC1S | 15.9 |
| CSC1CC(C(C)(C)C)CCC1S + ClCl (chlorine) ⇌ CSC1CC(C(C)(C)C)CCC1(S)Cl + Cl (hydrogen chloride) | -125.3 |
| CSC1CC(C(C)C)CCC1Cl ⇌ CSC1C=CCC(C(C)C)C1 + Cl (hydrogen chloride) | 63.4 |
| CSC1CC(C(C)C)CCC1Cl ⇌ CSC1=CCCC(C(C)C)C1 + Cl (hydrogen chloride) | 59.5 |
| CSC1CC(C(C)C)CCC1Cl + O (water) ⇌ CSC1CC(C(C)C)CCC1O + Cl (hydrogen chloride) | 14.1 |
| CSC1CC(C(C)C)CCC1Cl + ClCl (chlorine) ⇌ CSC1(Cl)CC(C(C)C)CCC1Cl + Cl (hydrogen chloride) | -119.9 |
| CSC1CC(C(C)C)CCC1Cl + OO (hydrogen peroxide) ⇌ CC(C)C1CCC(Cl)C(S(C)=O)C1 + O (water) | -214.7 |
| CSC1CC(C(C)C)CCC1Cl + C (methane) ⇌ CC (ethane) + CCC1CCC(Cl)C(SC)C1 | 15.7 |
| CSC1CC(C(C)C)CCC1Cl + ClCl (chlorine) ⇌ CSC1C(Cl)CCC(C(C)C)C1Cl + Cl (hydrogen chloride) | -127.6 |
| CSC1CC(C)CCC1N(C)C + ClCl (chlorine) ⇌ CSC1(Cl)CC(C)CCC1N(C)C + Cl (hydrogen chloride) | -124.0 |
| CSC1CC(C)CCC1N(C)C + OO (hydrogen peroxide) ⇌ CC1CCC(N(C)C)C(S(C)=O)C1 + O (water) | -223.6 |
| CSC1CC(C)CCC1N(C)C + ClCl (chlorine) ⇌ CSC1CC(C)C(Cl)CC1N(C)C + Cl (hydrogen chloride) | -129.4 |
| CSC1CC(CO)CCC1NC(C)=O ⇌ CSC1CC(C=O)CCC1NC(C)=O + [H][H] (hydrogen) | 70.4 |
| CSC1CC(CO)CCC1NC(C)=O + OO (hydrogen peroxide) ⇌ CC(=O)NC1CCC(CO)CC1S(C)=O + O (water) | -221.1 |
| CSC1CC(CO)CCC1NC(C)=O + C (methane) ⇌ CC (ethane) + CSC1CC(CO)CCC1NC=O | 38.4 |
| CSC1CC(CO)CCC1NC(C)=O + C (methane) ⇌ CO (methanol) + CSC1CC(C)CCC1NC(C)=O | 21.8 |
| CSC1CC(CO)CCC1NC(C)=O ⇌ C=C1CCC(NC(C)=O)C(SC)C1 + O (water) | 29.1 |
| CSC1CC(CO)CCC1NC(C)=O + ClCl (chlorine) ⇌ CSC1CC(C(O)Cl)CCC1NC(C)=O + Cl (hydrogen chloride) | -145.1 |
| CSC1CC(CO)CCC1NC(C)=O + ClCl (chlorine) ⇌ CSC1(Cl)CC(CO)CCC1NC(C)=O + Cl (hydrogen chloride) | -126.9 |
| CSC1CC(CO)CCC1NC(C)=O + O (water) ⇌ CC(=O)O (acetic acid) + CSC1CC(CO)CCC1N | 24.8 |
| CSC1CC(N(C)C)CCC1N(C)C + ClCl (chlorine) ⇌ CSC1CC(N(C)C)CC(Cl)C1N(C)C + Cl (hydrogen chloride) | -123.1 |
| CSC1CC(N(C)C)CCC1N(C)C + OO (hydrogen peroxide) ⇌ CN(C)C1CCC(N(C)C)C(S(C)=O)C1 + O (water) | -216.6 |
| CSC1CC(N(C)C)CCC1N(C)C + ClCl (chlorine) ⇌ CSC1CC(N(C)C)CCC1(Cl)N(C)C + Cl (hydrogen chloride) | -151.6 |
| CSC1CCC(C#N)CC1O ⇌ CSC1CCC(C#N)CC1=O + [H][H] (hydrogen) | 76.8 |
| CSC1CCC(C#N)CC1O + O (water) ⇌ CSC1CCC(C(N)=O)CC1O | -72.3 |
| CSC1CCC(C#N)CC1O ⇌ CSC1C=CC(C#N)CC1 + O (water) | 57.6 |
| CSC1CCC(C#N)CC1O + OO (hydrogen peroxide) ⇌ CS(=O)C1CCC(C#N)CC1O + O (water) | -220.6 |
| CSC1CCC(C#N)CC1O ⇌ CSC1=CCC(C#N)CC1 + O (water) | 48.5 |
| CSC1CCC(C#N)CC1O + ClCl (chlorine) ⇌ CSC1(Cl)CCC(C#N)CC1O + Cl (hydrogen chloride) | -120.8 |
| CSC1CCC(C#N)CC1O + ClCl (chlorine) ⇌ CSC1CC(Cl)C(C#N)CC1O + Cl (hydrogen chloride) | -121.3 |
| CSC1CCC(C#N)CC1O + C (methane) ⇌ C#N (hydrogen cyanide) + CSC1CCC(C)CC1O | 39.7 |